Calculated proton affinities (isolated molecules, 298.15 K, from a machine-learned potential, ±0.5 kcal/mol):

**NC(=O)N1CCN(C(N)=O)CC1**

| ion formed | atom | proton affinity (kcal/mol) |
| --- | --- | --- |
| NC(=O)N1CCN(C(N)=[OH+])CC1 | O | 216.2 |

**N#CCOC(=O)C(N)CO**

| ion formed | atom | proton affinity (kcal/mol) |
| --- | --- | --- |
| N#CCOC(=O)C([NH3+])CO | N | 215.4 |
| N#CCOC(=[OH+])C(N)CO | O | 197.3 |
| [NH+]#CCOC(=O)C(N)CO | N | 184.9 |

**CSC1=CCCC1P(C)C**

| ion formed | atom | proton affinity (kcal/mol) |
| --- | --- | --- |
| CSC1=CCCC1[PH+](C)C | P | 234.0 |
| C[SH+]C1=CCCC1P(C)C | S | 209.0 |

**C=COC(=O)CC(N)=O**

| ion formed | atom | proton affinity (kcal/mol) |
| --- | --- | --- |
| C=COC(=O)CC(N)=[OH+] | O | 212.8 |